**Electron affinities of radicals, computed (isolated molecules, 298.15 K, ±0.5 kcal/mol)**

radical: anion; electron affinity (kcal/mol)
- O=C1[CH]C(CO)CC=C1: O=C1C=CCC(CO)[CH-]1; 44.5
- [O]CC1CC=CC(=O)C1: O=C1C=CCC(C[O-])C1; 54.4